Bond strengths (calculated, isolated molecules, 298.15 K, some bonds left out, ±0.019 eV)

NC(=O)CBCCl:

bond: radicals formed; bond dissociation enthalpy (eV)
C-N: [NH2] (amino radical) + O=[C]CBCCl; 4.291
C-C: N[C]=O + [CH2]BCCl; 3.498
C-B: [CH2]C(N)=O + [BH]CCl; 4.425
C-B: [BH]CC(N)=O + [CH2]Cl; 4.461
C-Cl: [CH2]BCC(N)=O + [Cl] (chlorine atom); 3.302
N-H: [NH]C(=O)CBCCl + [H] (hydrogen atom); 4.907
C-H: NC(=O)[CH]BCCl + [H] (hydrogen atom); 4.027
B-H: NC(=O)C[B]CCl + [H] (hydrogen atom); 4.488
C-H: NC(=O)CB[CH]Cl + [H] (hydrogen atom); 3.770

O=C(O)CB[SiH3]:

C-O: O=[C]CB[SiH3] + [OH] (hydroxyl radical); 4.745
C-C: O=[C]O + [CH2]B[SiH3]; 3.673
B-Si: [BH]CC(=O)O + [SiH3]; 3.752
O-H: [O]C(=O)CB[SiH3] + [H] (hydrogen atom); 4.752
C-H: O=C(O)[CH]B[SiH3] + [H] (hydrogen atom); 4.001
B-H: O=C(O)C[B][SiH3] + [H] (hydrogen atom); 4.365
Si-H: O=C(O)CB[SiH2] + [H] (hydrogen atom); 3.485

O=CBCO:

C-B: [CH]=O (formyl radical) + [BH]CO; 3.756
C-O: [CH2]BC=O + [OH] (hydroxyl radical); 3.577
C-H: O=[C]BCO + [H] (hydrogen atom); 2.459
C-H: O=CB[CH]O + [H] (hydrogen atom); 3.217

O=CCBC(=O)O:

C-C: [CH]=O (formyl radical) + [CH2]BC(=O)O; 3.273
C-B: [CH2]C=O + [BH]C(=O)O; 4.139
C-B: [BH]CC=O + O=[C]O; 4.302
C-O: O=[C]BCC=O + [OH] (hydroxyl radical); 3.404
C-H: O=[C]CBC(=O)O + [H] (hydrogen atom); 3.874
C-H: O=C[CH]BC(=O)O + [H] (hydrogen atom); 3.906
B-H: O=CC[B]C(=O)O + [H] (hydrogen atom); 4.440